# Calculated conformers (isolated molecules, atoms numbered as in the SMILES, hydrogens last, ±0.4 kJ/mol)

## COC(=O)[C@@H](CO)COc1cc[nH]c1C#N

| conformer | shape | energy above the lowest (kJ/mol) |
| --- | --- | --- |
| 1 | C1-O2-C3-O4 -3°; O2-C3-C5-C6 139°; C3-C5-C6-O7 65°; C5-C6-O7-H23 -53°; C3-C5-C8-O9 57°; hydrogen bond O7-H···O4 2.04 Å | 0.0 |
| 2 | C1-O2-C3-O4 -1°; O2-C3-C5-C6 169°; C3-C5-C6-O7 62°; C5-C6-O7-H23 -64°; C3-C5-C8-O9 167°; hydrogen bond O7-H···O4 2.07 Å | 2.8 |
| 3 | C1-O2-C3-O4 -1°; O2-C3-C5-C6 -173°; C3-C5-C6-O7 -64°; C5-C6-O7-H23 68°; C3-C5-C8-O9 -58°; hydrogen bond O7-H···O4 2.13 Å | 3.1 |
| 4 | C1-O2-C3-O4 2°; O2-C3-C5-C6 6°; C3-C5-C6-O7 -68°; C5-C6-O7-H23 71°; C3-C5-C8-O9 -65° | 8.3 |
| 5 | C1-O2-C3-O4 1°; O2-C3-C5-C6 71°; C3-C5-C6-O7 -160°; C5-C6-O7-H23 -55°; C3-C5-C8-O9 -179° | 9.6 |

## COC(=O)[C@@H](CO)N1[C@@H](Cl)C[C@@]2(N)CCCO[C@@H]12

| conformer | shape | energy above the lowest (kJ/mol) |
| --- | --- | --- |
| 1 | C1-O2-C3-O4 3°; O2-C3-C5-C6 56°; C3-C5-C6-O7 50°; C5-C6-O7-H25 76°; C3-C5-N8-C9 68°; C11 on C12 equatorial; N13 on C12 axial; N8 on C18 axial; hydrogen bond O7-H···O17 1.86 Å | 0.0 |
| 2 | C1-O2-C3-O4 0°; O2-C3-C5-C6 56°; C3-C5-C6-O7 -175°; C5-C6-O7-H25 -65°; C3-C5-N8-C9 83°; C11 on C12 axial; N13 on C12 equatorial; N8 on C18 equatorial; hydrogen bond O7-H···O17 1.98 Å; hydrogen bond N13-H···O4 2.19 Å | 3.0 |
| 3 | C1-O2-C3-O4 0°; O2-C3-C5-C6 -149°; C3-C5-C6-O7 -171°; C5-C6-O7-H25 -67°; C3-C5-N8-C9 95°; C11 on C12 axial; N13 on C12 equatorial; N8 on C18 equatorial; hydrogen bond O7-H···O17 2.00 Å | 10.3 |
| 4 | C1-O2-C3-O4 3°; O2-C3-C5-C6 58°; C3-C5-C6-O7 55°; C5-C6-O7-H25 75°; C3-C5-N8-C9 77°; hydrogen bond O7-H···O17 1.90 Å | 13.1 |
| 5 | C1-O2-C3-O4 -7°; O2-C3-C5-C6 163°; C3-C5-C6-O7 62°; C5-C6-O7-H25 -62°; C3-C5-N8-C9 -58°; C11 on C12 equatorial; N13 on C12 axial; N8 on C18 axial; hydrogen bond O7-H···O4 2.07 Å | 15.0 |

## COC(=O)[C@@H](CO)N1[C@H](Cl)C[C@@]2(N)CCCO[C@H]12

| conformer | shape | energy above the lowest (kJ/mol) |
| --- | --- | --- |
| 1 | C1-O2-C3-O4 3°; O2-C3-C5-C6 57°; C3-C5-C6-O7 51°; C5-C6-O7-H25 87°; C3-C5-N8-C9 -60°; C11 on C12 equatorial; N13 on C12 axial; N8 on C18 equatorial | 0.0 |
| 2 | C1-O2-C3-O4 0°; O2-C3-C5-C6 63°; C3-C5-C6-O7 -174°; C5-C6-O7-H25 -66°; C3-C5-N8-C9 -62°; C11 on C12 equatorial; N13 on C12 axial; N8 on C18 equatorial | 2.0 |
| 3 | C1-O2-C3-O4 -1°; O2-C3-C5-C6 53°; C3-C5-C6-O7 45°; C5-C6-O7-H25 -88°; C3-C5-N8-C9 -63°; C11 on C12 equatorial; N13 on C12 axial; N8 on C18 equatorial | 14.9 |

## COC(=O)[C@@H](CO)n1nnnc1N(O/C=C/OC(F)(F)F)B(O)O

| conformer | shape | energy above the lowest (kJ/mol) |
| --- | --- | --- |
| 1 | C1-O2-C3-O4 -2°; O2-C3-C5-C6 57°; C3-C5-C6-O7 -79°; C5-C6-O7-H31 62°; C3-C5-N8-N9 -90°; hydrogen bond O24-H···N11 1.90 Å | 0.0 |
| 2 | C1-O2-C3-O4 0°; O2-C3-C5-C6 32°; C3-C5-C6-O7 173°; C5-C6-O7-H31 65°; C3-C5-N8-N9 121°; hydrogen bond O24-H···N11 1.92 Å | 3.5 |
| 3 | C1-O2-C3-O4 2°; O2-C3-C5-C6 60°; C3-C5-C6-O7 50°; C5-C6-O7-H31 69°; C3-C5-N8-N9 -103°; hydrogen bond O7-H···N9 2.15 Å | 9.2 |
| 4 | C1-O2-C3-O4 -3°; O2-C3-C5-C6 -160°; C3-C5-C6-O7 -175°; C5-C6-O7-H31 180°; C3-C5-N8-N9 129°; hydrogen bond O24-H···N11 1.94 Å | 20.4 |
| 5 | C1-O2-C3-O4 -4°; O2-C3-C5-C6 24°; C3-C5-C6-O7 -85°; C5-C6-O7-H31 159°; C3-C5-N8-N9 110°; hydrogen bond O23-H···N11 1.99 Å | 33.0 |

## COC(=O)[C@@H](CO)n1nnnc1N(O/C=C\OC(F)(F)F)B(O)O

| conformer | shape | energy above the lowest (kJ/mol) |
| --- | --- | --- |
| 1 | C1-O2-C3-O4 -3°; O2-C3-C5-C6 -167°; C3-C5-C6-O7 -64°; C5-C6-O7-H31 67°; C3-C5-N8-N9 -55°; hydrogen bond O7-H···O4 2.10 Å; hydrogen bond O24-H···N11 1.91 Å | 0.0 |
| 2 | C1-O2-C3-O4 0°; O2-C3-C5-C6 -139°; C3-C5-C6-O7 -166°; C5-C6-O7-H31 80°; C3-C5-N8-N9 -81°; hydrogen bond O23-H···N11 1.88 Å | 9.8 |
| 3 | C1-O2-C3-O4 2°; O2-C3-C5-C6 -103°; C3-C5-C6-O7 -172°; C5-C6-O7-H31 -76°; C3-C5-N8-N9 -118°; hydrogen bond O7-H···N9 2.20 Å; hydrogen bond O24-H···N11 1.93 Å | 10.5 |
| 4 | C1-O2-C3-O4 -5°; O2-C3-C5-C6 -158°; C3-C5-C6-O7 -85°; C5-C6-O7-H31 -78°; C3-C5-N8-N9 129°; hydrogen bond O24-H···N11 1.91 Å | 22.3 |
| 5 | C1-O2-C3-O4 -5°; O2-C3-C5-C6 177°; C3-C5-C6-O7 65°; C5-C6-O7-H31 -69°; C3-C5-N8-N9 143°; hydrogen bond O24-H···N11 2.07 Å | 36.4 |

## COC(=O)[C@@H](CSC)Nc1ncnc(O)c1S

| conformer | shape | energy above the lowest (kJ/mol) |
| --- | --- | --- |
| 1 | C1-O2-C3-O4 0°; O2-C3-C5-C6 63°; C3-C5-C6-S7 65°; C5-C6-S7-C8 -82°; C3-C5-N9-C10 162° | 0.0 |
| 2 | C1-O2-C3-O4 3°; O2-C3-C5-C6 55°; C3-C5-C6-S7 60°; C5-C6-S7-C8 -165°; C3-C5-N9-C10 158° | 2.9 |
| 3 | C1-O2-C3-O4 4°; O2-C3-C5-C6 -90°; C3-C5-C6-S7 174°; C5-C6-S7-C8 58°; C3-C5-N9-C10 59° | 5.0 |
| 4 | C1-O2-C3-O4 5°; O2-C3-C5-C6 100°; C3-C5-C6-S7 -57°; C5-C6-S7-C8 -61°; C3-C5-N9-C10 158° | 6.0 |
| 5 | C1-O2-C3-O4 1°; O2-C3-C5-C6 -119°; C3-C5-C6-S7 72°; C5-C6-S7-C8 -81°; C3-C5-N9-C10 161° | 6.1 |